## Computed enthalpies of isomers (isolated molecules, 298.15 K)

### C7H10O5S (±1 kJ/mol)

{"isomer": "C=CO[C@H](/C=C\\C(=O)O)S(C)(=O)=O", "enthalpy_above_the_lowest_of_these_kj_per_mol": 5.2}
{"isomer": "C=CO[C@H](/C=C/C(=O)O)S(C)(=O)=O", "enthalpy_above_the_lowest_of_these_kj_per_mol": 0.0}

### C7H11N5O2S (±1 kJ/mol)

{"isomer": "NN[C@H]1C[C@H]1NS(=O)(=O)c1cccnn1", "enthalpy_above_the_lowest_of_these_kj_per_mol": 2.1}
{"isomer": "NN[C@H]1C[C@@H]1NS(=O)(=O)c1cccnn1", "enthalpy_above_the_lowest_of_these_kj_per_mol": 0.0}

### C9H14O2 (±0.9 kJ/mol)

{"isomer": "O=C(O)[C@H]1C[C@H]2CCC[C@@H]1C2", "enthalpy_above_the_lowest_of_these_kj_per_mol": 2.9}
{"isomer": "O=C(O)[C@H]1C[C@@H]2CCC[C@H]1C2", "enthalpy_above_the_lowest_of_these_kj_per_mol": 0.0}

### C12H11FO (±1 kJ/mol)

{"isomer": "C=C/C=C(/Cc1ccccc1)C(=O)F", "enthalpy_above_the_lowest_of_these_kj_per_mol": 7.5}
{"isomer": "C=C/C=C(\\Cc1ccccc1)C(=O)F", "enthalpy_above_the_lowest_of_these_kj_per_mol": 0.0}

### C8H7NO (±1.9 kJ/mol)

{"isomer": "C#CCc1cc(C=C)no1", "enthalpy_above_the_lowest_of_these_kj_per_mol": 173.6}
{"isomer": "C#CCn1ccc(=O)cc1", "enthalpy_above_the_lowest_of_these_kj_per_mol": 46.9}
{"isomer": "C=C/C=C(\\C#N)C(=O)C=C", "enthalpy_above_the_lowest_of_these_kj_per_mol": 2.2}
{"isomer": "C#Cc1cccnc1CO", "enthalpy_above_the_lowest_of_these_kj_per_mol": 0.0}

### C11H20N2O (±1 kJ/mol)

{"isomer": "C1CC[C@]23NCOC[C@@H]2NCC[C@H]3C1", "enthalpy_above_the_lowest_of_these_kj_per_mol": 72.6}
{"isomer": "C1CC[C@]23NCOC[C@H]2NCC[C@@H]3C1", "enthalpy_above_the_lowest_of_these_kj_per_mol": 26.6}
{"isomer": "C1CC[C@]23NCOC[C@@H]2NCC[C@@H]3C1", "enthalpy_above_the_lowest_of_these_kj_per_mol": 7.9}
{"isomer": "C1CC[C@]23NCOC[C@H]2NCC[C@H]3C1", "enthalpy_above_the_lowest_of_these_kj_per_mol": 0.0}

### C10H10O3S (±3 kJ/mol)

{"isomer": "C#Cc1c(CO)cccc1S(C)(=O)=O", "enthalpy_above_the_lowest_of_these_kj_per_mol": 222.8}
{"isomer": "C#CCc1cccc(S(=O)(=O)OC)c1", "enthalpy_above_the_lowest_of_these_kj_per_mol": 216.4}
{"isomer": "C#CCCOS(=O)(=O)c1ccccc1", "enthalpy_above_the_lowest_of_these_kj_per_mol": 213.3}
{"isomer": "CC#CCOS(=O)(=O)c1ccccc1", "enthalpy_above_the_lowest_of_these_kj_per_mol": 207.2}
{"isomer": "Cc1ccc2cc(S(C)(=O)=O)oc2c1", "enthalpy_above_the_lowest_of_these_kj_per_mol": 72.5}
{"isomer": "Cc1cc2ccc(S(C)(=O)=O)cc2o1", "enthalpy_above_the_lowest_of_these_kj_per_mol": 38.1}
{"isomer": "COC(=O)c1cc(SC)ccc1C=O", "enthalpy_above_the_lowest_of_these_kj_per_mol": 18.9}
{"isomer": "COC(=O)c1cccc(C(C)=O)c1S", "enthalpy_above_the_lowest_of_these_kj_per_mol": 0.0}

### C8H12O3 (±0.9 kJ/mol)

{"isomer": "COC/C=C(/C(=O)O)C1CC1", "enthalpy_above_the_lowest_of_these_kj_per_mol": 4.4}
{"isomer": "COC/C=C(\\C(=O)O)C1CC1", "enthalpy_above_the_lowest_of_these_kj_per_mol": 0.0}